Conformers of CC(=O)NC(=N)CC(N)=O (calculated, gas phase, atoms numbered as in the SMILES, hydrogens last, ±0.1 kcal/mol):

conformer: shape | relative energy (kcal/mol)
1: C1-C2-N4-C5 -178°; C2-N4-C5-N6 0°; N4-C5-C7-C8 -49°; C5-C7-C8-N9 -120°; C7-C8-N9-H18 177°; hydrogen bond N4-H···O10 1.99 Å; hydrogen bond N6-H···O3 2.03 Å | 0.00
2: C1-C2-N4-C5 -174°; C2-N4-C5-N6 0°; N4-C5-C7-C8 -50°; C5-C7-C8-N9 -122°; C7-C8-N9-H18 178°; hydrogen bond N4-H···O10 1.99 Å; hydrogen bond N6-H···O3 2.03 Å | 0.06
3: C1-C2-N4-C5 -178°; C2-N4-C5-N6 -166°; N4-C5-C7-C8 -102°; C5-C7-C8-N9 93°; C7-C8-N9-H18 -8°; hydrogen bond N9-H···O3 1.98 Å | 1.19
4: C1-C2-N4-C5 -178°; C2-N4-C5-N6 166°; N4-C5-C7-C8 102°; C5-C7-C8-N9 -93°; C7-C8-N9-H18 8°; hydrogen bond N9-H···O3 1.99 Å | 1.20